# Geometry and vibrations of O=C[C@H]1C[C@@](CCO)(C[C@@]23CCC[C@H]2CCC3)C[C@@H]1NO, C17H29NO3 (computed, isolated molecules, Å, at the energy minimum)

Vibrational wavenumbers, cm⁻¹: 34, 50, 61, 68, 89, 118, 127, 143, 151, 162, 188, 190, 210, 214, 248, 266, 286, 304, 318, 337, 352, 376, 396, 422, 440, 452, 490, 504, 528, 571, 579, 602, 606, 650, 664, 683, 745, 766, 772, 805, 832, 852, 859, 869, 878, 894, 901, 906, 929, 946, 955, 973, 981, 1001, 1001, 1012, 1017, 1022, 1046, 1059, 1083, 1100, 1106, 1110, 1112, 1123, 1130, 1142, 1154, 1154, 1168, 1179, 1205, 1213, 1231, 1238, 1256, 1258, 1262, 1267, 1279, 1285, 1295, 1300, 1307, 1314, 1320, 1326, 1333, 1336, 1339, 1355, 1366, 1369, 1374, 1386, 1393, 1404, 1410, 1419, 1421, 1431, 1476, 1480, 1490, 1494, 1496, 1497, 1508, 1510, 1516, 1519, 1521, 1526, 1781, 2880, 2971, 3013, 3014, 3016, 3021, 3031, 3043, 3046, 3050, 3053, 3057, 3061, 3063, 3066, 3072, 3085, 3092, 3093, 3095, 3105, 3110, 3112, 3121, 3127, 3134, 3480, 3755, 3823
Zero-point energy: 1182 kJ/mol
Entropy at 298.15 K (vibrations below 60 cm^-1 counted as 60): 607.8 J/(mol K)
Rotational constants (GHz): 0.496, 0.196, 0.172

50
O=C[C@H]1C[C@@](CCO)(C[C@@]23CCC[C@H]2CCC3)C[C@@H]1NO C17H29NO3
C 2.039 3.220 -0.622
H 2.619 4.045 -1.033
C 0.255 -0.837 1.753
C -0.306 -2.077 2.444
H 1.788 -1.348 -0.814
O -3.165 -3.658 -1.546
H 0.457 -2.443 3.129
H 3.663 1.004 0.748
C -1.902 0.248 0.894
H -0.228 1.209 -0.983
H 2.219 1.903 -3.539
C 1.853 -0.074 -2.620
C -2.194 -1.855 -0.288
C 0.304 0.923 -0.070
H -3.139 -0.021 -0.864
H -0.485 -2.878 1.720
H 0.933 -0.577 -2.917
H 3.348 1.780 -1.432
C -0.758 -1.384 -0.522
C 2.260 1.911 -1.355
O -1.449 -1.852 3.248
H 2.273 0.895 1.819
C -2.781 -2.516 -1.499
H 2.627 -0.418 -3.303
N -4.225 -0.807 0.657
C -0.479 -0.272 0.527
C 1.821 0.825 -0.354
H 0.162 1.758 0.622
H -1.996 1.312 0.676
H 1.273 -1.094 1.444
H -2.237 -1.755 2.701
H 1.763 3.204 1.557
O -4.028 -1.414 1.949
H -2.836 -1.867 -2.397
H 3.437 3.319 1.073
H 0.640 1.754 -2.793
C -2.915 -0.558 0.065
C 2.617 1.296 0.870
C 2.233 -0.415 -1.149
C 1.688 1.473 -2.691
H 0.989 3.513 -0.645
C 2.486 2.850 0.823
H -0.054 -2.213 -0.467
H 3.315 -0.529 -1.066
H -0.686 -0.963 -1.529
H -2.253 -2.555 0.545
H 0.342 -0.050 2.506
H -4.546 -2.220 1.881
H -4.646 0.088 0.888
H -2.097 0.121 1.957